## Enthalpies of isomers (calculated, gas phase, 298.15 K, ±0.9 kJ/mol)

### C5H6N4O2

isomer,enthalpy above the lowest of these (kJ/mol)
O/N=C/[C@H](O)c1ccnnn1,0.0
O/N=C\[C@H](O)c1ccnnn1,1.4

### C15H21F3N4O

isomer,enthalpy above the lowest of these (kJ/mol)
C[C@H]1C[C@H]2Cc3nnncc3N[C@H](C(C)(C)C)[C@]21OC(F)(F)F,0.0
C[C@H]1C[C@H]2Cc3nnncc3N[C@@H](C(C)(C)C)[C@]21OC(F)(F)F,1.4
C[C@H]1C[C@H]2Cc3nnncc3N[C@H](C(C)(C)C)[C@@]21OC(F)(F)F,13.2
C[C@H]1C[C@@H]2Cc3nnncc3N[C@H](C(C)(C)C)[C@]21OC(F)(F)F,19.0

### C9H16N2

isomer,enthalpy above the lowest of these (kJ/mol)
CN(C)[C@H]1CCC[C@H](C#N)C1,0.0
CN(C)[C@H]1CCC[C@@H](C#N)C1,2.4

### C4H3F3N2O

isomer,enthalpy above the lowest of these (kJ/mol)
N#CC/C(=N\O)C(F)(F)F,0.0
N#CC/C(=N/O)C(F)(F)F,12.0

### C11H12ClF

isomer,enthalpy above the lowest of these (kJ/mol)
Fc1ccc([C@H]2CC[C@@H](Cl)C2)cc1,0.0
Fc1ccc([C@H]2CC[C@H](Cl)C2)cc1,1.0

### C9H10O4

isomer,enthalpy above the lowest of these (kJ/mol)
COC(=O)/C=C(\O)Cc1ccco1,0.0
COC(=O)/C=C(/O)Cc1ccco1,31.2